**Calculated tautomeric equilibria (isolated molecules, 298.15 K, ±0.4 kcal/mol)**

tautomer A,tautomer B,ΔH (A to B) (kcal/mol),ΔG (A to B) (kcal/mol)
CS(=O)(=O)CN=CN,CS(=O)(=O)CNC=N,0.7,0.2